Computed isomers (isolated molecules, 298.15 K)

C14H24F3NO (±0.8 kcal/mol)

isomer,relative enthalpy (kcal/mol)
CN[C@@H]1CC[C@@H]2O[C@@H](C(C)C)C[C@H](C(F)(F)F)[C@H]2C1,0.0
CC(C)[C@@]12CC[C@@H](CO)[C@@H]1NCC[C@H](C(F)(F)F)C2,1.8

C5H9ClO2 (±0.4 kcal/mol)

isomer,relative enthalpy (kcal/mol)
CC(=O)OCCCCl,9.5
O=C(O)CCCCCl,1.7
C[C@@H](CCl)CC(=O)O,0.0
CCCOC(=O)CCl,15.3
CCC(=O)OCCCl,11.0
CCCC(=O)OCCl,12.5